Enthalpies of isomers, calculated (gas phase, 298.15 K)

C6H10BrF (±1.5 kJ/mol):

{"isomer": "F[C@@H]1CCCC[C@H]1Br", "relative_enthalpy_kj_per_mol": 7.8}
{"isomer": "F[C@@H]1CCC[C@@H](Br)C1", "relative_enthalpy_kj_per_mol": 2.9}
{"isomer": "F[C@H]1CC[C@H](Br)CC1", "relative_enthalpy_kj_per_mol": 0.0}
{"isomer": "FC[C@@H]1CC[C@@H](Br)C1", "relative_enthalpy_kj_per_mol": 36.4}

C2H3NO4 (±1.4 kJ/mol):

{"isomer": "O=C(CO)[N+](=O)[O-]", "relative_enthalpy_kj_per_mol": 93.1}
{"isomer": "O=C(O)C[N+](=O)[O-]", "relative_enthalpy_kj_per_mol": 5.6}
{"isomer": "O=[N+]([O-])[C@@H]1COO1", "relative_enthalpy_kj_per_mol": 413.5}
{"isomer": "O=NOCC(=O)O", "relative_enthalpy_kj_per_mol": 0.0}
{"isomer": "O=COC[N+](=O)[O-]", "relative_enthalpy_kj_per_mol": 53.9}

C6H10O2S (±0.8 kJ/mol):

{"isomer": "CS[C@@H]1CC[C@@H](O)C1=O", "relative_enthalpy_kj_per_mol": 0.0}
{"isomer": "CS[C@@H]1CC[C@H](O)C1=O", "relative_enthalpy_kj_per_mol": 1.2}

C16H25N3OS (±4 kJ/mol):

{"isomer": "CN[C@@H]1[C@@H]2NCCCS[C@H]2C[C@@]1(O)CNc1ccccc1", "relative_enthalpy_kj_per_mol": 0.0}
{"isomer": "c1cc(CCC[C@@H]2CCC[C@@H]3SCC[C@]34NCN[C@H]24)on1", "relative_enthalpy_kj_per_mol": 109.0}
{"isomer": "N[C@@H]1CC[C@H]2CSCN[C@]21N(CCO)Cc1ccccc1", "relative_enthalpy_kj_per_mol": 24.6}

C10H12N2O (±2 kJ/mol):

{"isomer": "CC(=O)C[C@@H]1N[C@H]1c1ccncc1", "relative_enthalpy_kj_per_mol": 95.8}
{"isomer": "CC(=O)C[N@@]1C[C@@H]1c1ccncc1", "relative_enthalpy_kj_per_mol": 122.0}
{"isomer": "CC(=O)N[C@@H]1N[C@@H]1c1ccccc1", "relative_enthalpy_kj_per_mol": 29.6}
{"isomer": "CC(=O)[C@@H]1N[C@H]1c1ccc(N)cc1", "relative_enthalpy_kj_per_mol": 54.3}
{"isomer": "Cc1ccc([C@@H]2N[C@H]2C(N)=O)cc1", "relative_enthalpy_kj_per_mol": 0.0}

C12H18N2O4 (±1.2 kJ/mol):

{"isomer": "CO[C@@]1([N+](=O)[O-])CNCCC[C@@H]1Cc1ccoc1", "relative_enthalpy_kj_per_mol": 1.1}
{"isomer": "CO[C@@]1([N+](=O)[O-])CNCCC[C@H]1Cc1ccoc1", "relative_enthalpy_kj_per_mol": 0.0}